Heats of reaction, computed (gas phase, 298.15 K, ±3 kJ/mol):

reaction	type	reaction enthalpy (kJ/mol)	Gibbs energy of reaction (kJ/mol)
CS(=O)(=O)c1cncc(Cl)c1 + O[N+](=O)[O-] = CS(=O)(=O)c1cnc([N+](=O)[O-])c(Cl)c1 + O	nitration of the aromatic ring with nitric acid	-90	-86
CS(=O)(=O)c1cncc(Cl)c1 + ClCl = O=S(=O)(CCl)c1cncc(Cl)c1 + Cl	chlorination of a saturated carbon	-96	-93
CS(=O)(=O)c1cncc(Cl)c1 + ClCl = CS(=O)(=O)c1cnc(Cl)c(Cl)c1 + Cl	chlorination of the aromatic ring	-118	-116
CS(=O)(=O)c1cncc(Cl)c1 + ClCl = CS(=O)(=O)c1cc(Cl)cnc1Cl + Cl	chlorination of the aromatic ring	-113	-110